Calculated enthalpies of homolysis (isolated molecules, 298.15 K, some bonds left out, ±0.5 kcal/mol):

CC(=O)CSCC(=O)O

bond: radicals formed; enthalpy of homolysis (kcal/mol)
- C-S: [CH2]C(C)=O + O=C(O)C[S]; 69.9
- C-S: CC(=O)C[S] + [CH2]C(=O)O; 70.1
- C-C: acetyl radical, C[C]=O + [CH2]SCC(=O)O; 77.2
- C-H: CC(=O)[CH]SCC(=O)O + hydrogen atom, [H]; 84.0
- C-C: [CH2]SCC(C)=O + O=[C]O; 84.5
- C-C: methyl radical, [CH3] + O=[C]CSCC(=O)O; 85.7
- C-H: CC(=O)CS[CH]C(=O)O + hydrogen atom, [H]; 86.7
- C-H: [CH2]C(=O)CSCC(=O)O + hydrogen atom, [H]; 96.0
- C-O: CC(=O)CSC[C]=O + hydroxyl radical, [OH]; 108.1

CC(=O)CSCC(C)=O

- C-S: [CH2]C(C)=O + CC(=O)C[S]; 69.6
- C-C: acetyl radical, C[C]=O + [CH2]SCC(C)=O; 76.7
- C-H: CC(=O)[CH]SCC(C)=O + hydrogen atom, [H]; 84.0
- C-C: methyl radical, [CH3] + CC(=O)CSC[C]=O; 84.7
- C-H: [CH2]C(=O)CSCC(C)=O + hydrogen atom, [H]; 97.0

CC(=O)CSCC(C)C

- C-S: [CH2]C(C)=O + CC(C)C[S]; 68.4
- C-S: CC(=O)C[S] + [CH2]C(C)C; 76.1
- C-C: acetyl radical, C[C]=O + [CH2]SCC(C)C; 76.4
- C-C: [CH2]SCC(C)=O + isopropyl radical, C[CH]C; 81.9
- C-H: CC(=O)[CH]SCC(C)C + hydrogen atom, [H]; 85.5
- C-C: methyl radical, [CH3] + CC(C)CSC[C]=O; 85.7
- C-C: C[CH]CSCC(C)=O + methyl radical, [CH3]; 87.7
- C-H: CC(=O)CS[CH]C(C)C + hydrogen atom, [H]; 94.3
- C-H: C[C](C)CSCC(C)=O + hydrogen atom, [H]; 95.2
- C-H: [CH2]C(=O)CSCC(C)C + hydrogen atom, [H]; 96.0
- C-H: [CH2]C(C)CSCC(C)=O + hydrogen atom, [H]; 101.6